# Computed enthalpies of homolysis (isolated molecules, 298.15 K, machine-learned potential, ±0.5 kcal/mol)

## COCCC(=NO)C(C)C

bond	radicals formed	enthalpy of homolysis (kcal/mol)
C-H	[CH2]C(C)C(CCOC)=NO + [H]	101.8
C-C	[CH2]COC + CC(C)[C]=NO	96.3
C-H	[CH2]OCCC(=NO)C(C)C + [H]	96.2
C-H	CO[CH]CC(=NO)C(C)C + [H]	95.0
C-C	COCC[C]=NO + C[CH]C	94.0
C-H	COCCC(=NO)[C](C)C + [H]	89.7
C-H	COC[CH]C(=NO)C(C)C + [H]	88.1
C-O	C[O] + [CH2]CC(=NO)C(C)C	86.0
O-H	COCCC(=N[O])C(C)C + [H]	84.2
C-O	[CH3] + CC(C)C(CC[O])=NO	83.4
C-C	C[CH]C(CCOC)=NO + [CH3]	75.1
C-C	[CH2]OC + [CH2]C(=NO)C(C)C	74.2
N-O	COCCC(=[N])C(C)C + [OH]	61.7

## CN(C)C1=CCCC1

bond	radicals formed	enthalpy of homolysis (kcal/mol)
C-H	CN(C)C1=[C]CCC1 + [H]	114.3
C-N	C[N]C + [C]1=CCCC1	98.7
C-H	CN(C)C1=CC[CH]C1 + [H]	96.6
C-H	[CH2]N(C)C1=CCCC1 + [H]	90.1
C-H	CN(C)C1=CCC[CH]1 + [H]	86.3
C-H	CN(C)C1=C[CH]CC1 + [H]	83.7
C-N	[CH3] + C[N]C1=CCCC1	67.2

## CSc1cccc2ccc(Cl)cc12

bond	radicals formed	enthalpy of homolysis (kcal/mol)
C-H	CSc1cccc2ccc(Cl)[c]c12 + [H]	114.7
C-H	CSc1cccc2c[c]c(Cl)cc12 + [H]	114.6
C-H	CSc1cc[c]c2ccc(Cl)cc12 + [H]	113.3
C-H	CSc1[c]ccc2ccc(Cl)cc12 + [H]	113.3
C-H	CSc1cccc2[c]cc(Cl)cc12 + [H]	113.2
C-H	CSc1c[c]cc2ccc(Cl)cc12 + [H]	112.9
C-Cl	CSc1cccc2cc[c]cc12 + [Cl]	97.0
C-H	[CH2]Sc1cccc2ccc(Cl)cc12 + [H]	94.5
C-S	C[S] + Clc1ccc2ccc[c]c2c1	86.4
C-S	[CH3] + [S]c1cccc2ccc(Cl)cc12	65.4